## Isomers, calculated (gas phase, 298.15 K, from a machine-learned potential, ±1.7 kJ/mol)

### C9H11ClN6O2S

isomer,relative enthalpy (kJ/mol)
CO[C@H](NN)Sc1cc(/C(Cl)=N\O)c2n[nH]nc2c1,17
CO[C@H](NN)Sc1cc(/C(Cl)=N/O)c2n[nH]nc2c1,0

### C10H17NSi

isomer,relative enthalpy (kJ/mol)
C[Si](C)(C)/C(=C/CC#N)C1CC1,153
NC[C@H]([SiH3])CCc1ccccc1,128
C[Si](C)(C)c1cc2c([nH]1)CCC2,14
CNc1ccccc1[Si](C)(C)C,1
CNc1cccc([Si](C)(C)C)c1,0